Conformers (calculated, isolated molecules, atoms numbered as in the SMILES, hydrogens last, ±0.4 kJ/mol)

CO[C@@]1(C=O)C[C@]1(N)NO:

| conformer | shape | relative energy (kJ/mol) |
| --- | --- | --- |
| 1 | C1-O2-C3-C4 71°; O2-C3-C4-O5 170°; C6-C7-N8-H17 41°; C6-C7-N9-O10 -138°; C7-N9-O10-H20 -100°; hydrogen bond N9-H···O5 2.21 Å | 0.0 |
| 2 | C1-O2-C3-C4 78°; O2-C3-C4-O5 177°; C6-C7-N8-H17 -68°; C6-C7-N9-O10 70°; C7-N9-O10-H20 126°; hydrogen bond N9-H···O5 2.03 Å | 2.7 |
| 3 | C1-O2-C3-C4 -82°; O2-C3-C4-O5 174°; C6-C7-N8-H17 -87°; C6-C7-N9-O10 75°; C7-N9-O10-H20 127°; hydrogen bond N9-H···O5 2.09 Å | 5.9 |
| 4 | C1-O2-C3-C4 79°; O2-C3-C4-O5 176°; C6-C7-N8-H17 173°; C6-C7-N9-O10 -148°; C7-N9-O10-H20 71°; hydrogen bond N9-H···O5 2.14 Å | 6.0 |
| 5 | C1-O2-C3-C4 68°; O2-C3-C4-O5 -135°; C6-C7-N8-H17 40°; C6-C7-N9-O10 -148°; C7-N9-O10-H20 100°; hydrogen bond O10-H···O5 2.10 Å | 6.1 |

C1CC[C@@H]2CNCC[C@@]23CNCC[C@@H]3C1:

| conformer | shape | relative energy (kJ/mol) |
| --- | --- | --- |
| 1 | C3 on C4 axial; C10 on C9 axial; C14 on C9 equatorial; C8 on C9 axial; C4 on C9 equatorial; C15 on C14 equatorial | 0.0 |
| 2 | C3 on C4 axial; C10 on C9 axial; C14 on C9 equatorial; C8 on C9 axial; C4 on C9 equatorial; C15 on C14 equatorial | 15.7 |
| 3 | differs in other angles | 22.8 |
| 4 | differs in other angles | 29.6 |